Hydrolysis of the C(=O)-N bond with O by substituent (computed, gas phase, 298.15 K, machine-learned potential, ±0.03 eV)

{"substituent": "methoxy", "molecule": "COCNC(=O)CC(C)C", "product": "CC(C)CC(=O)O + COCN", "reaction_enthalpy_ev": 0.126}
{"substituent": "phenoxy", "molecule": "CC(C)CC(=O)NCOc1ccccc1", "product": "CC(C)CC(=O)O + NCOc1ccccc1", "reaction_enthalpy_ev": 0.188}
{"substituent": "methylthio", "molecule": "CSCNC(=O)CC(C)C", "product": "CC(C)CC(=O)O + CSCN", "reaction_enthalpy_ev": 0.250}
{"substituent": "acetyl", "molecule": "CC(=O)CNC(=O)CC(C)C", "product": "CC(=O)CN + CC(C)CC(=O)O", "reaction_enthalpy_ev": 0.299}
{"substituent": "isopropyl", "molecule": "CC(C)CNC(=O)CC(C)C", "product": "CC(C)CC(=O)O + CC(C)CN", "reaction_enthalpy_ev": 0.315}